Computed reaction enthalpies from bond strengths (isolated molecules, 298.15 K, bond dissociation enthalpies in kcal/mol, from a machine-learned potential, ±0.5 kcal/mol)

CN(C)c1conn1 + [H][H] → CNC + c1conn1; broken N-C in CN(C)c1conn1 104.6, H-H in [H][H] 104.1; formed N-H in CNC 93.8, C-H in c1conn1 122.2; ΔH 208.7 - 216.0 = -7.3 kcal/mol

CCCCOS(=O)(=O)O + C → CCCC + COS(=O)(=O)O; broken C-C in CCCCOS(=O)(=O)O 92.6, C-H in C 104.7; formed C-C in CCCC 89.4, C-H in COS(=O)(=O)O 101.7; ΔH 197.3 - 191.1 = 6.2 kcal/mol